# Geometry and vibrations, computed (gas phase, Å, at the energy minimum)

## N#C[C@@H]1C[C@H](CCc2cn[nH]c2)[C@@H](F)[C@@H](S)C1, C12H16FN3S

33
N#C[C@@H]1C[C@H](CCc2cn[nH]c2)[C@@H](F)[C@@H](S)C1 C12H16FN3S
C 0.6731 -1.4179 -1.3456
C -2.3460 1.7454 -0.3139
H 2.5688 -0.7753 -2.1251
H 0.1394 -1.9607 2.0277
H 0.9526 -2.4410 -1.6002
H -2.5212 -0.2567 -1.0201
H -0.1140 0.6115 0.6221
N -2.6494 3.8428 0.2277
H 3.0621 -2.9871 2.2760
C -0.1572 -1.4578 -0.0586
C 1.9850 -1.1484 1.2662
C -1.7354 0.4541 -0.7544
C -3.6239 1.9770 0.2359
H -1.1503 0.6313 -1.6570
H 3.6974 -0.5268 0.1202
H -4.4180 1.2676 0.4003
N 1.5621 1.9597 -1.0517
S 2.9562 -1.7184 2.6872
H 3.1268 -2.1509 -0.2441
N -3.8080 3.2533 0.5615
C 0.7045 -1.9528 1.0956
C -1.7448 2.9873 -0.2987
H -1.4543 -0.3309 1.2208
F 1.0639 -3.2801 0.8322
H 1.7043 -0.1279 1.5359
C 2.8047 -1.1331 -0.0199
C -0.8436 -0.1450 0.3336
C 1.9831 -0.6271 -1.2161
C 1.7493 0.8203 -1.1237
H -0.7638 3.3029 -0.6116
H -0.9385 -2.2095 -0.2028
H 0.0810 -1.0346 -2.1747
H -2.5462 4.8288 0.3752

Vibrational wavenumbers, cm⁻¹: 36, 45, 50, 75, 84, 110, 149, 182, 204, 209, 219, 260, 282, 301, 319, 331, 343, 412, 421, 511, 534, 546, 606, 636, 658, 683, 694, 731, 752, 765, 832, 842, 871, 880, 882, 903, 942, 951, 984, 1001, 1011, 1016, 1044, 1052, 1069, 1096, 1105, 1126, 1162, 1173, 1182, 1186, 1247, 1253, 1272, 1277, 1284, 1319, 1326, 1332, 1351, 1352, 1359, 1381, 1386, 1393, 1404, 1409, 1414, 1432, 1486, 1492, 1501, 1506, 1508, 1615, 2284, 2708, 3034, 3036, 3041, 3055, 3060, 3066, 3070, 3083, 3085, 3104, 3113, 3120, 3242, 3255, 3687
Zero-point energy: 711 kJ/mol
Entropy at 298.15 K (vibrations below 60 cm^-1 counted as 60): 538.8 J/(mol K)
Rotational constants (GHz): 0.765, 0.214, 0.207

## N#C[C@@H]1C[C@@H](S)C[C@H](CCO)N1, C8H14N2OS

26
N#C[C@@H]1C[C@@H](S)C[C@H](CCO)N1 C8H14N2OS
H -2.0625 1.3633 2.6308
C -0.8308 0.3901 -1.5478
C 0.2103 0.0562 2.0437
H 3.3278 -0.7569 -1.5050
H 1.1523 -0.2864 2.4801
H 0.2631 -2.0605 0.3681
C -0.3204 -0.9307 -2.1245
H 0.6139 2.1509 2.3202
H 1.9091 -1.4265 0.4701
H -0.0529 1.3530 3.7421
N -3.1769 0.9597 -2.5757
H -1.3744 1.1038 0.2904
H -0.2296 -0.8574 -3.2081
H -0.5577 -0.6715 2.3221
C 1.0134 -1.3210 -1.4923
C -2.1461 0.7098 -2.1163
H -1.0556 -1.7024 -1.8932
C 0.3569 0.0642 0.5294
O -1.3807 1.9252 2.2560
H 1.2638 -2.3326 -1.8061
C 0.9246 -1.2570 0.0304
H 1.0586 0.8667 0.2532
H -0.1474 1.1983 -1.8450
C -0.1128 1.4103 2.6528
N -0.9496 0.2704 -0.0995
S 2.3035 -0.2190 -2.1761

Vibrational wavenumbers, cm⁻¹: 54, 93, 103, 105, 143, 169, 173, 204, 281, 295, 309, 340, 351, 419, 430, 476, 525, 554, 565, 618, 704, 836, 857, 874, 886, 918, 923, 962, 976, 1006, 1019, 1083, 1104, 1113, 1126, 1146, 1163, 1194, 1210, 1240, 1276, 1291, 1307, 1329, 1351, 1355, 1378, 1383, 1396, 1414, 1421, 1424, 1466, 1474, 1485, 1508, 1519, 2297, 2704, 2948, 2968, 3020, 3025, 3034, 3056, 3070, 3081, 3084, 3098, 3111, 3513, 3835
Zero-point energy: 575 kJ/mol
Entropy at 298.15 K (vibrations below 60 cm^-1 counted as 60): 465.9 J/(mol K)
Rotational constants (GHz): 0.885, 0.627, 0.416

## N#C[C@@H]1C[C@H](S)C[C@@H](CCO)N1, C8H14N2OS

26
N#C[C@@H]1C[C@H](S)C[C@@H](CCO)N1 C8H14N2OS
H -0.3643 2.0148 -2.3304
H -1.8028 0.6185 -0.9639
H 1.1606 2.3704 -0.7895
O -0.5595 2.8175 -1.8382
C 0.1313 2.6908 -0.6097
C 2.2522 -1.0929 -1.4449
H 0.2487 -0.4369 2.1047
C -1.3747 -0.6565 0.7048
N 0.1131 -0.0664 -1.2158
H -2.1063 -0.2448 1.4009
C 1.2576 -0.6037 -0.4825
H -1.8614 -1.4824 0.1768
H 1.7175 0.2216 0.0668
H -1.4727 2.1819 0.7340
H 0.0963 1.5656 1.2089
C -0.5585 1.7276 0.3482
H -1.1710 -3.3444 1.7716
H 0.1690 3.6852 -0.1683
C -0.1816 -1.2166 1.4710
H 0.5036 -2.5727 -0.0534
H 1.7702 -2.0516 1.0534
N 3.0175 -1.5241 -2.1964
H -0.2570 -0.8003 -1.8103
S -0.6635 -2.4899 2.6693
C -0.9520 0.4066 -0.3160
C 0.8879 -1.7172 0.5089

Vibrational wavenumbers, cm⁻¹: 61, 84, 99, 125, 135, 167, 203, 234, 257, 293, 310, 359, 392, 414, 458, 496, 530, 554, 596, 630, 762, 785, 823, 854, 895, 914, 926, 954, 978, 1003, 1022, 1066, 1082, 1106, 1133, 1140, 1168, 1196, 1237, 1245, 1262, 1293, 1299, 1330, 1341, 1345, 1374, 1380, 1393, 1404, 1415, 1427, 1475, 1490, 1491, 1505, 1511, 2296, 2691, 3020, 3027, 3031, 3035, 3048, 3053, 3069, 3086, 3091, 3104, 3107, 3496, 3803
Zero-point energy: 576 kJ/mol
Entropy at 298.15 K (vibrations below 60 cm^-1 counted as 60): 462.9 J/(mol K)
Rotational constants (GHz): 0.967, 0.570, 0.391

## N#C[C@@H]1C[C@@]([N+](=O)[O-])([C@@](NN)(Oc2cscn2)[N+](=O)[O-])CN1, C9H11N7O5S

33
N#C[C@@H]1C[C@@]([N+](=O)[O-])([C@@](NN)(Oc2cscn2)[N+](=O)[O-])CN1 C9H11N7O5S
C -1.1850 1.4620 -0.8174
C 1.1543 0.9859 -1.2781
C 0.8270 2.4900 -1.2299
N -0.6933 -0.3536 -2.3645
N 0.8082 -2.3328 -1.3663
O -1.7446 -0.9675 -2.2651
H 0.8698 -2.3404 0.6863
C -0.2033 0.3023 -1.0711
H -1.2082 1.6731 0.2537
H 0.1290 -3.0940 4.3318
H -1.0047 3.4268 -1.4351
N -1.5282 -1.3872 0.3410
O 0.1482 0.0567 1.2153
H 1.8588 0.6987 -0.5052
H -2.1899 1.2289 -1.1543
N 0.8845 -1.7004 -0.1009
O -0.0824 -0.1684 -3.3928
N 2.3328 3.9330 -2.8172
C 1.6577 3.2914 -2.1327
H 0.9989 2.8610 -0.2110
S -0.2478 -0.7493 4.9269
N -0.5794 2.5262 -1.6095
H 0.1861 -3.1316 -1.3289
H 1.5476 0.7036 -2.2487
C -0.2167 0.2697 3.5587
C 0.0524 -2.0986 3.9263
H -0.3851 1.3296 3.6137
C 0.0297 -0.4931 2.4562
C -0.1164 -0.7241 0.0836
O -1.6124 -2.5841 0.1549
O -2.4117 -0.6543 0.7437
H 1.7386 -2.6303 -1.6173
N 0.1856 -1.8289 2.6538

Vibrational wavenumbers, cm⁻¹: 16, 27, 55, 62, 86, 95, 115, 123, 142, 166, 179, 197, 218, 224, 243, 261, 286, 336, 342, 350, 370, 388, 399, 411, 455, 503, 530, 543, 553, 570, 616, 633, 652, 681, 692, 707, 725, 758, 769, 823, 832, 836, 854, 878, 890, 894, 900, 928, 955, 984, 1009, 1041, 1066, 1075, 1088, 1137, 1154, 1174, 1184, 1195, 1240, 1269, 1280, 1307, 1327, 1331, 1341, 1367, 1372, 1382, 1389, 1393, 1444, 1446, 1483, 1517, 1534, 1575, 1624, 1630, 1677, 2299, 2979, 3048, 3120, 3152, 3179, 3244, 3278, 3486, 3496, 3549, 3607
Zero-point energy: 621 kJ/mol
Entropy at 298.15 K (vibrations below 60 cm^-1 counted as 60): 603.6 J/(mol K)
Rotational constants (GHz): 0.451, 0.196, 0.163

## N#C[C@@H]1C[C@@]([N+](=O)[O-])([C@](NN)(Oc2cscn2)[N+](=O)[O-])CN1, C9H11N7O5S

33
N#C[C@@H]1C[C@@]([N+](=O)[O-])([C@](NN)(Oc2cscn2)[N+](=O)[O-])CN1 C9H11N7O5S
N 2.5010 -0.4971 -2.0821
C 2.3298 -0.1482 -0.6799
O 0.5682 2.7931 0.1320
H 0.0563 1.0107 -2.4622
C 1.1522 -0.8602 -2.5078
O 2.0232 1.1598 1.8913
H -0.1537 -1.2497 2.0665
H -0.7798 -0.2989 -1.6157
N 0.8951 -0.8417 -5.1127
C 0.9439 0.5427 -0.5402
H -1.2772 -2.1473 0.4478
N 0.2960 -1.1547 1.1605
O -1.1237 0.7057 0.5660
O 0.1169 1.0991 2.9279
N 0.8356 0.9194 1.9627
C -2.1233 0.4732 1.4647
N -0.2940 -2.0362 0.2112
H 0.9318 -1.8615 -2.1379
C 0.1738 0.2112 0.7556
O 1.9075 2.4143 -1.5222
H 0.1664 -2.9288 0.3237
H -2.8463 2.5263 1.7262
H 2.7805 0.3382 -2.5850
C -3.4763 -0.7586 2.6502
H 2.3058 -1.0519 -0.0759
N 1.1557 2.0509 -0.6313
C -2.9313 1.4718 1.9159
C 1.0210 -0.8642 -3.9642
H -3.9109 -1.6369 3.0989
N -2.4301 -0.7943 1.8657
S -4.1392 0.7931 2.9101
H 3.1368 0.4845 -0.3306
C 0.1882 0.1361 -1.8292

Vibrational wavenumbers, cm⁻¹: 34, 38, 43, 56, 69, 90, 112, 140, 151, 171, 186, 192, 215, 238, 252, 271, 314, 332, 346, 350, 362, 374, 392, 413, 442, 476, 507, 535, 540, 564, 615, 663, 685, 716, 721, 729, 749, 773, 791, 822, 833, 849, 862, 875, 884, 888, 899, 943, 966, 988, 1016, 1043, 1059, 1074, 1096, 1128, 1135, 1146, 1179, 1198, 1248, 1268, 1274, 1302, 1326, 1346, 1347, 1354, 1367, 1380, 1390, 1399, 1446, 1479, 1495, 1501, 1542, 1567, 1614, 1633, 1676, 2302, 3081, 3101, 3104, 3180, 3186, 3241, 3278, 3440, 3476, 3509, 3572
Zero-point energy: 622 kJ/mol
Entropy at 298.15 K (vibrations below 60 cm^-1 counted as 60): 603.1 J/(mol K)
Rotational constants (GHz): 0.483, 0.186, 0.166

## N#C[C@@H]1C[C@]([N+](=O)[O-])([C@@](NN)(Oc2cscn2)[N+](=O)[O-])CN1, C9H11N7O5S

33
N#C[C@@H]1C[C@]([N+](=O)[O-])([C@@](NN)(Oc2cscn2)[N+](=O)[O-])CN1 C9H11N7O5S
H -0.2934 -0.7260 2.0385
C -0.2795 -1.5376 -0.9446
C 0.8534 0.5084 0.1613
N 1.7524 2.3652 -0.9379
H -0.6110 -3.4935 0.8331
H 0.1814 -2.3890 -1.4453
O 1.5183 1.2083 2.3707
H 1.5041 2.8629 -1.7806
H -0.4977 -0.7733 -1.6822
C -1.0088 -2.4911 1.0082
N -1.4861 -1.9570 -0.2638
N -2.9323 -2.6596 2.7758
C -2.0886 -2.5990 1.9885
C -1.2097 3.0945 -0.3137
H -0.5730 3.8162 0.1642
N 1.2693 1.0341 -1.0714
N -2.0865 1.0323 -0.9167
O -0.3310 1.0640 0.6432
H -3.6623 1.5385 -2.2118
S -2.4878 3.5174 -1.3628
H 0.8755 -2.0527 2.0828
N 1.9038 0.8499 1.2823
O 2.5057 -1.4820 -1.2746
C 0.7142 -1.0373 0.1594
H -2.0655 -1.1372 -0.1087
C -2.8509 1.8568 -1.5776
O 2.6051 -2.3649 0.6945
N 2.0677 -1.6734 -0.1445
C -1.1567 1.7382 -0.2120
H 2.7618 2.3540 -0.8414
C 0.1274 -1.5543 1.4758
O 3.0671 0.6835 0.9420
H 1.9139 0.4035 -1.5306

Vibrational wavenumbers, cm⁻¹: 23, 30, 45, 58, 63, 88, 91, 135, 143, 163, 172, 186, 216, 225, 244, 273, 292, 322, 334, 337, 359, 389, 393, 430, 458, 494, 521, 535, 557, 568, 614, 632, 672, 691, 711, 735, 752, 768, 775, 806, 836, 853, 858, 874, 878, 894, 897, 922, 965, 983, 1005, 1026, 1048, 1073, 1100, 1133, 1150, 1166, 1178, 1190, 1263, 1268, 1274, 1313, 1316, 1332, 1351, 1358, 1365, 1374, 1383, 1397, 1454, 1479, 1490, 1499, 1532, 1562, 1615, 1627, 1675, 2303, 3048, 3070, 3112, 3168, 3174, 3240, 3281, 3478, 3488, 3529, 3593
Zero-point energy: 620 kJ/mol
Entropy at 298.15 K (vibrations below 60 cm^-1 counted as 60): 608.6 J/(mol K)
Rotational constants (GHz): 0.351, 0.249, 0.185